Conformers of CS[C@H]1CC[C@H](C=O)[C@@H](C(F)(F)F)C1, calculated (isolated molecules, atoms numbered as in the SMILES, hydrogens last, ±0.4 kJ/mol)

conformer: shape | ΔE (kJ/mol)
1: C1-S2-C3-C4 169°; C5-C6-C7-O8 98°; C6-C9-C10-F11 -59°; S2 on C3 equatorial; C7 on C6 equatorial; C10 on C9 equatorial | 0.0
2: C1-S2-C3-C4 69°; C5-C6-C7-O8 97°; C6-C9-C10-F11 -58°; S2 on C3 equatorial; C7 on C6 equatorial; C10 on C9 equatorial | 0.8
3: C1-S2-C3-C4 -62°; C5-C6-C7-O8 98°; C6-C9-C10-F11 -178°; S2 on C3 equatorial; C7 on C6 equatorial; C10 on C9 equatorial | 2.2
4: C1-S2-C3-C4 73°; C5-C6-C7-O8 -103°; C6-C9-C10-F11 -173° | 11.0
5: C1-S2-C3-C4 -179°; C5-C6-C7-O8 -105°; C6-C9-C10-F11 67° | 12.2